**Computed proton affinities of CC(C)(C)c1ccnc(C(=O)O)c1 (gas phase, 298.15 K, ±0.6 kcal/mol)**

| ion formed | atom | proton affinity (kcal/mol) |
| --- | --- | --- |
| CC(C)(C)c1cc[nH+]c(C(=O)O)c1 | N | 224.3 |
| CC(C)(C)c1ccnc(C(O)=[OH+])c1 | O | 205.7 |